**Computed conformers of COc1ccc(/C=C/[C@@H](O)C(N)=O)cc1 (isolated molecules, atoms numbered as in the SMILES, hydrogens last, ±0.4 kJ/mol)**

conformer: shape | relative energy (kJ/mol)
- 1: C1-O2-C3-C4 179°; C5-C6-C7-C8 -9°; C7-C8-C9-O10 127°; C8-C9-O10-H24 133°; C8-C9-C11-N12 49°; hydrogen bond O10-H···O13 1.97 Å | 0.0
- 2: C1-O2-C3-C4 2°; C5-C6-C7-C8 -172°; C7-C8-C9-O10 129°; C8-C9-O10-H24 134°; C8-C9-C11-N12 48°; hydrogen bond O10-H···O13 1.97 Å | 0.2
- 3: C1-O2-C3-C4 -179°; C5-C6-C7-C8 173°; C7-C8-C9-O10 128°; C8-C9-O10-H24 134°; C8-C9-C11-N12 49°; hydrogen bond O10-H···O13 1.97 Å | 0.7
- 4: C1-O2-C3-C4 -180°; C5-C6-C7-C8 10°; C7-C8-C9-O10 -5°; C8-C9-O10-H24 115°; C8-C9-C11-N12 65°; hydrogen bond O10-H···O13 1.95 Å | 7.1